Enthalpies of isomers (calculated, isolated molecules, 298.15 K)

C15H27BrClN3O (±1.3 kJ/mol):

isomer: enthalpy above the lowest of these (kJ/mol)
N[C@H](CO)[C@H]1CCCCC[C@@]2(N)CCC[C@]3(Cl)N[C@H](Br)[C@]123: 0.0
N[C@H](CO)[C@H]1CCCCC[C@]2(N)CCC[C@]3(Cl)N[C@@H](Br)[C@]123: 12.3
N[C@H](CO)[C@H]1CCCCC[C@@]2(N)CCC[C@@]3(Cl)N[C@H](Br)[C@]123: 122.6
N[C@H](CO)[C@H]1CCCCC[C@@]2(N)CCC[C@]3(Cl)N[C@@H](Br)[C@@]123: 139.2

C6H12O3 (±1.7 kJ/mol):

OC/C=C/[C@H](O)CCO: 0.0
COC/C=C/[C@H](O)CO: 41.1

C6H12OS3 (±1.9 kJ/mol):

C=C(C)CSSC[S@](C)=O: 0.0
C[S@](=O)CSSCC1CC1: 42.5

C12H10N4O4S (±4 kJ/mol):

O=C(N[C@H]1Cc2ccncc2CS1)OC(=O)c1nnco1: 0.0
CSc1nnc(C)c(C(=O)Oc2cc(C(=O)O)ccn2)n1: 7.0
CS(=O)(=O)c1cc(C(=O)c2ncccc2C(N)=O)cnn1: 90.3
CC(=O)c1cnnc(S(=O)(=O)Nc2cccc(C=O)c2)n1: 157.6
C#C[C@H]1SC[C@@H](OCOC(=O)c2conn2)c2[nH]cnc21: 317.1
O=C(N[C@H]1C[C@H]2CS[C@@]2(C#C[N+](=O)[O-])O1)c1ncccn1: 508.2

C8H7BrO3 (±0.9 kJ/mol):

O=C(/C=C/c1ccco1)OCBr: 0.0
O=C(/C=C\c1ccco1)OCBr: 21.2

C14H24O3 (±1.1 kJ/mol):

CC(=O)O[C@H]1CC[C@H](C(C)(C)C)[C@@H](C(C)=O)C1: 0.0
CC(=O)O[C@H]1CC[C@H](C(C)(C)C)[C@H](C(C)=O)C1: 3.7
CC(=O)O[C@H]1CC[C@@H](C(C)(C)C)[C@@H](C(C)=O)C1: 18.3

C15H14OS (±1.1 kJ/mol):

C=C(/C=C/c1ccc(OC)cc1)c1cccs1: 0.0
C=C(/C=C\c1ccc(OC)cc1)c1cccs1: 10.2

C5H12N2 (±0.7 kJ/mol):

CC(C)[C@H]1N[C@@H]1N: 0.0
CC(C)[C@H]1N[C@H]1N: 1.2